Calculated heats of reaction (gas phase, 298.15 K, ±3 kJ/mol)

reaction: type | heat of reaction (kJ/mol) | ΔG (kJ/mol)
C=CCC(C)(C)N(C)C + hydrogen bromide, Br = CN(C)C(C)(C)CCCBr: addition of hydrogen bromide to the C=C bond | -72.7 | -25.9
C=CCC(C)(C)N(C)C + water, O = CC(O)CC(C)(C)N(C)C: addition of water to the C=C bond | -45.1 | 3.2
C=CCC(C)(C)N(C)C + 1,3-butadiene, C=CC=C = CN(C)C(C)(C)CC1CC=CCC1: Diels-Alder reaction with 1,3-butadiene | -157.2 | -91.5
C=CCC(C)(C)N(C)C + hydrogen, [H][H] = CCCC(C)(C)N(C)C: hydrogenation of the C=C bond | -123.8 | -87.4